Conformers, calculated (isolated molecules, atoms numbered as in the SMILES, hydrogens last, machine-learned potential, ±0.1 kcal/mol)

**C[S@@](=O)[C@@H]1CCC=C[C@@H]1[Si](C)(C)C**

{"conformer": "1", "shape": "C1-S2-C4-C5 -74°; C8-C9-Si10-C11 162°", "relative_energy_kcal_per_mol": 0.00}
{"conformer": "2", "shape": "C1-S2-C4-C5 -167°; C8-C9-Si10-C11 -78°", "relative_energy_kcal_per_mol": 0.17}
{"conformer": "3", "shape": "C1-S2-C4-C5 82°; C8-C9-Si10-C11 -58°", "relative_energy_kcal_per_mol": 3.60}
{"conformer": "4", "shape": "C1-S2-C4-C5 -82°; C8-C9-Si10-C11 -172°", "relative_energy_kcal_per_mol": 3.69}
{"conformer": "5", "shape": "C1-S2-C4-C5 45°; C8-C9-Si10-C11 46°", "relative_energy_kcal_per_mol": 4.60}

**C[S@@](=O)[C@@H]1CCC=C[C@@H]1c1ccc([N+](=O)[O-])cc1**

{"conformer": "1", "shape": "C1-S2-C4-C5 -142°; C8-C9-C10-C11 -34°; C12-C13-N14-O15 -1°", "relative_energy_kcal_per_mol": 0.00}
{"conformer": "2", "shape": "C1-S2-C4-C5 50°; C8-C9-C10-C11 139°; C12-C13-N14-O15 -179°", "relative_energy_kcal_per_mol": 0.17}
{"conformer": "3", "shape": "C1-S2-C4-C5 -78°; C8-C9-C10-C11 141°; C12-C13-N14-O15 180°", "relative_energy_kcal_per_mol": 0.75}
{"conformer": "4", "shape": "C1-S2-C4-C5 -163°; C8-C9-C10-C11 -45°; C12-C13-N14-O15 179°", "relative_energy_kcal_per_mol": 0.76}

**C[S@@](=O)[C@@H]1CCC=C[C@H]1c1ccc([N+](=O)[O-])cc1**

{"conformer": "1", "shape": "C1-S2-C4-C5 -56°; C8-C9-C10-C11 47°; C12-C13-N14-O15 -2°", "relative_energy_kcal_per_mol": 0.00}
{"conformer": "2", "shape": "C1-S2-C4-C5 -145°; C8-C9-C10-C11 53°; C12-C13-N14-O15 1°", "relative_energy_kcal_per_mol": 0.54}
{"conformer": "3", "shape": "C1-S2-C4-C5 -155°; C8-C9-C10-C11 -150°; C12-C13-N14-O15 0°", "relative_energy_kcal_per_mol": 0.57}
{"conformer": "4", "shape": "C1-S2-C4-C5 76°; C8-C9-C10-C11 -154°; C12-C13-N14-O15 -178°", "relative_energy_kcal_per_mol": 1.42}

**C[S@@](=O)[C@H]1CCC=C[C@@H]1c1ccc([N+](=O)[O-])cc1**

{"conformer": "1", "shape": "C1-S2-C4-C5 148°; C8-C9-C10-C11 128°; C12-C13-N14-O15 1°", "relative_energy_kcal_per_mol": 0.00}
{"conformer": "2", "shape": "C1-S2-C4-C5 70°; C8-C9-C10-C11 -28°; C12-C13-N14-O15 178°", "relative_energy_kcal_per_mol": 0.01}
{"conformer": "3", "shape": "C1-S2-C4-C5 -58°; C8-C9-C10-C11 127°; C12-C13-N14-O15 179°", "relative_energy_kcal_per_mol": 1.56}

**C[S@@](=O)[C@H]1CCC=C[C@H]1c1ccc([N+](=O)[O-])cc1**

{"conformer": "1", "shape": "C1-S2-C4-C5 72°; C8-C9-C10-C11 36°; C12-C13-N14-O15 2°", "relative_energy_kcal_per_mol": 0.00}
{"conformer": "2", "shape": "C1-S2-C4-C5 -42°; C8-C9-C10-C11 40°; C12-C13-N14-O15 3°", "relative_energy_kcal_per_mol": 1.69}
{"conformer": "3", "shape": "C1-S2-C4-C5 151°; C8-C9-C10-C11 33°; C12-C13-N14-O15 0°", "relative_energy_kcal_per_mol": 4.16}

**C[S@@](=O)[C@@H]1CCC=C[C@@H]1c1ccccc1**

{"conformer": "1", "shape": "C1-S2-C4-C5 -143°; C8-C9-C10-C11 149°", "relative_energy_kcal_per_mol": 0.00}
{"conformer": "2", "shape": "C1-S2-C4-C5 52°; C8-C9-C10-C11 138°", "relative_energy_kcal_per_mol": 0.92}
{"conformer": "3", "shape": "C1-S2-C4-C5 -164°; C8-C9-C10-C11 133°", "relative_energy_kcal_per_mol": 1.08}
{"conformer": "4", "shape": "C1-S2-C4-C5 -81°; C8-C9-C10-C11 -40°", "relative_energy_kcal_per_mol": 1.92}